Geometry and vibrations (calculated, isolated molecules, Å, at the energy minimum)

**CCC/C=C/CSC, C7H14S**

Frequencies (harmonic, cm-1): 38, 62, 77, 112, 127, 176, 217, 246, 264, 312, 368, 403, 530, 702, 749, 754, 830, 858, 884, 913, 977, 984, 1000, 1032, 1063, 1098, 1124, 1138, 1213, 1255, 1264, 1297, 1320, 1337, 1352, 1357, 1396, 1417, 1464, 1473, 1486, 1492, 1500, 1508, 1515, 1718, 3014, 3030, 3035, 3040, 3046, 3055, 3076, 3102, 3109, 3117, 3121, 3128, 3147, 3147
Zero-point energy: 5.305 eV
Entropy at 298.15 K (vibrations below 60 cm^-1 counted as 60): 433.7 J/(mol K)
Rotational constants (GHz): 3.601, 0.612, 0.552

22
C7H14S
H -0.550 -1.685 -1.476
H 1.223 3.832 -0.059
C 0.562 3.345 -0.775
C 0.248 1.356 0.756
H -1.659 -0.505 1.373
H 0.485 -3.124 -1.310
H -0.994 -2.760 2.285
H 0.847 3.674 -1.773
C -0.671 -0.928 1.224
S -1.490 -3.288 0.059
H 1.329 -0.570 0.749
H -1.014 -3.213 -2.249
H -0.452 3.698 -0.583
H 0.901 1.846 1.485
C 0.349 -0.127 0.912
H 1.654 1.491 -0.865
H -0.772 1.677 0.979
C -0.561 -2.410 1.348
H 0.481 -2.730 1.316
C -0.541 -2.768 -1.378
H -0.015 1.357 -1.376
C 0.640 1.831 -0.642

**CCC/C=C\CSC, C7H14S**

Frequencies (harmonic, cm-1): 42, 55, 84, 98, 158, 189, 219, 243, 294, 303, 376, 510, 552, 688, 739, 749, 789, 868, 892, 911, 964, 982, 1002, 1009, 1048, 1072, 1123, 1138, 1215, 1254, 1262, 1292, 1303, 1332, 1354, 1386, 1417, 1436, 1469, 1474, 1489, 1494, 1501, 1507, 1516, 1706, 3017, 3033, 3035, 3038, 3060, 3067, 3086, 3108, 3117, 3118, 3125, 3134, 3146, 3163
Zero-point energy: 5.316 eV
Entropy at 298.15 K (vibrations below 60 cm^-1 counted as 60): 429.3 J/(mol K)
Rotational constants (GHz): 2.749, 0.802, 0.682

22
C7H14S
H 3.033 -2.134 0.668
H 0.808 -1.451 -0.238
S -1.881 1.442 -2.276
C -1.901 0.793 0.396
H 0.642 -2.040 1.401
H -2.063 2.781 -0.368
H -2.967 0.606 0.447
H 0.251 0.317 -2.342
H -1.548 -0.725 1.761
C 2.575 -1.193 0.967
C 0.408 0.089 1.207
H -0.932 -0.351 -3.481
H -0.438 2.116 -0.482
H 2.845 -1.002 2.006
H 3.012 -0.399 0.361
C -1.086 0.032 1.135
H 0.804 0.893 0.585
C -1.495 1.870 -0.554
C 1.063 -1.230 0.800
H 0.705 0.319 2.235
C -0.790 0.024 -2.470
H -1.046 -0.757 -1.758